Tautomers, computed (isolated molecules, 298.15 K, ±0.5 kcal/mol)

tautomer A	tautomer B	ΔH (A to B) (kcal/mol)	ΔG (A to B) (kcal/mol)
O=C(O)C1C=C(O)N([N+](=O)[O-])C1	O=C(O)C1CC(=O)N([N+](=O)[O-])C1	-13.5	-14.1
O=[N+]([O-])N1CC(=C(O)O)C=C1O	O=C(O)C1CC(=O)N([N+](=O)[O-])C1	-34.5	-34.3
O=C1CC(=C(O)O)CN1[N+](=O)[O-]	O=C(O)C1CC(=O)N([N+](=O)[O-])C1	-23.9	-22.9
O=C1CC(=C(O)O)CN1c1ccccc1	O=C(O)C1CC(=O)N(c2ccccc2)C1	-24.0	-23.3
O=C(O)C1C=C(O)N(c2ccccc2)C1	O=C(O)C1CC(=O)N(c2ccccc2)C1	-27.5	-27.4
OC1=CC(=C(O)O)CN1c1ccccc1	O=C(O)C1CC(=O)N(c2ccccc2)C1	-49.4	-47.7
O=C(O)N1CC(Br)C=C1O	O=C(O)N1CC(Br)CC1=O	-17.7	-17.3
O=C(O)N1CC(C(F)(F)F)C=C1O	O=C(O)N1CC(C(F)(F)F)CC1=O	-19.3	-19.2
O=C(O)N1CC(C2CC2)C=C1O	O=C(O)N1CC(C2CC2)CC1=O	-22.0	-22.0
O=C(O)N1CC(CO)C=C1O	O=C(O)N1CC(CO)CC1=O	-19.9	-20.1
O=C(O)N1CC(Cc2ccccc2)C=C1O	O=C(O)N1CC(Cc2ccccc2)CC1=O	-21.9	-20.7
O=C(O)N1CC(Cl)C=C1O	O=C(O)N1CC(Cl)CC1=O	-18.4	-18.1
O=C(O)N1CC(F)C=C1O	O=C(O)N1CC(F)CC1=O	-18.4	-18.1
O=C(O)N1CC(O)C=C1O	O=C(O)N1CC(O)CC1=O	-19.1	-18.8
O=C(O)N1CC(S)C=C1O	O=C(O)N1CC(S)CC1=O	-19.4	-19.1
OC1=CC(Br)CN1C1CC1	O=C1CC(Br)CN1C1CC1	-22.1	-22.2